Calculated reaction enthalpies from bond strengths (isolated molecules, 298.15 K, bond dissociation enthalpies in kcal/mol, ±0.4 kcal/mol):

Sc1cnco1 + N -> Nc1cnco1 + S: ΔH 0.1 kcal/mol
  broken: C-S in Sc1cnco1 95.8, N-H in N 107.2
  formed: C-N in Nc1cnco1 112.0, S-H in S 90.9